## Torsional energies (computed, gas phase, the rest relaxed at each angle, atoms numbered as in the SMILES, hydrogens last, ±0.1 kcal/mol)

### C=C(C)c1ccc(C#N)cc1

C1-C2-C4-C5 angle (degrees)  energy (kcal/mol)
0                            0.3
30                           0.0
60                           1.0
90                           2.0
120                          1.0
150                          0.0
180                          0.3
210                          0.0
240                          1.0
270                          2.0
300                          1.0
330                          0.0

### C#C/C(C)=N/O

C3-N5-O6-H11 angle (degrees)  energy (kcal/mol)
0                             6.2
30                            7.2
60                            8.9
90                            8.8
120                           5.7
150                           1.7
180                           0.0
210                           1.7
240                           5.7
270                           8.8
300                           8.9
330                           7.2

### Oc1ccno1

H7-O1-C2-C3 angle (degrees)  energy (kcal/mol)
0                            1.6
30                           2.2
60                           3.3
90                           3.5
120                          2.4
150                          0.8
180                          0.0
210                          0.8
240                          2.4
270                          3.5
300                          3.3
330                          2.2

### OCC(Cl)Cl

O1-C2-C3-Cl4 angle (degrees)  energy (kcal/mol)
0                             7.8
30                            4.5
60                            1.5
90                            4.1
120                           5.9
150                           2.0
180                           0.0
210                           2.0
240                           5.9
270                           4.1
300                           1.5
330                           4.5